Computed tautomers (isolated molecules, 298.15 K, from a machine-learned potential, ±2 kJ/mol)

tautomer A: tautomer B; ΔH (A to B) (kJ/mol); ΔG (A to B) (kJ/mol)
C=C(O)c1cccnc1C(F)(F)F: CC(=O)c1cccnc1C(F)(F)F; -44; -47
CC(=O)c1cccnc1C(=N)O: CC(=O)c1cccnc1C(N)=O; -64; -65
C=C(O)c1cccnc1C(=N)O: CC(=O)c1cccnc1C(N)=O; -80; -87
C=C(O)c1cccnc1C(N)=O: CC(=O)c1cccnc1C(N)=O; -37; -42
C=C(O)c1cccnc1C1CC1: CC(=O)c1cccnc1C1CC1; -46; -48
C=C(O)c1cccnc1C=O: CC(=O)c1cccnc1C=O; -39; -43
CC(=O)C1C=CC=NC1=Cc1ccccc1: CC(=O)c1cccnc1Cc1ccccc1; -116; -114
C=C(O)C1C=CC=NC1=Cc1ccccc1: CC(=O)c1cccnc1Cc1ccccc1; -165; -166
C=C(O)C1=CC=CNC1=Cc1ccccc1: CC(=O)c1cccnc1Cc1ccccc1; -120; -121
CC(O)=c1cccnc1=Cc1ccccc1: CC(=O)c1cccnc1Cc1ccccc1; -115; -116
C=C(O)c1cccnc1N(C)C: CC(=O)c1cccnc1N(C)C; -33; -40